Deprotonation enthalpies of CN(CC1CO1)C(=O)Cc1ccc(N)cc1 (calculated, isolated molecules, 298.15 K, from a machine-learned potential, ±3 kJ/mol)

ion formed	atom	deprotonation enthalpy (kJ/mol)
CN(CC1CO1)C(=O)[CH-]c1ccc(N)cc1	C	1502
CN(CC1CO1)C(=O)Cc1ccc([NH-])cc1	N	1502